## Computed heats of reaction (isolated molecules, 298.15 K, from a machine-learned potential, ±3 kJ/mol)

| reaction | reaction enthalpy (kJ/mol) |
| --- | --- |
| Cc1c[nH]c2cc([N+](=O)[O-])cc([N+](=O)[O-])c12 + O = Cc1c[nH]c2cc([N+](=O)[O-])ccc12 + O[N+](=O)[O-] | 107 |
| Cc1c[nH]c2cc([N+](=O)[O-])cc(Cl)c12 + Cl = Cc1c[nH]c2cc([N+](=O)[O-])ccc12 + ClCl | 117 |
| O=[N+]([O-])c1ccc2c(CCl)c[nH]c2c1 + Cl = Cc1c[nH]c2cc([N+](=O)[O-])ccc12 + ClCl | 113 |
| Cc1c[nH]c2cc([N+](=O)[O-])c([N+](=O)[O-])cc12 + O = Cc1c[nH]c2cc([N+](=O)[O-])ccc12 + O[N+](=O)[O-] | 86 |
| Cc1c(Cl)[nH]c2cc([N+](=O)[O-])ccc12 + Cl = Cc1c[nH]c2cc([N+](=O)[O-])ccc12 + ClCl | 117 |
| Cc1c[nH]c2cc(N)ccc12 + 2 O = Cc1c[nH]c2cc([N+](=O)[O-])ccc12 + 3 [H][H] | 444 |